Computed conformers of N[C@](O)(CCCO)c1cccs1 (gas phase, atoms numbered as in the SMILES, hydrogens last, machine-learned potential, ±0.1 kcal/mol)

{"conformer": "1", "shape": "H13-N1-C2-O3 179°; N1-C2-O3-H15 -58°; N1-C2-C4-C5 81°; C2-C4-C5-C6 -60°; C4-C5-C6-O7 69°; hydrogen bond O3-H···O7 2.02 Å; hydrogen bond O7-H···N1 1.89 Å", "delta_e_kcal_per_mol": 0.00}
{"conformer": "2", "shape": "H13-N1-C2-O3 58°; N1-C2-O3-H15 70°; N1-C2-C4-C5 -171°; C2-C4-C5-C6 -79°; C4-C5-C6-O7 77°; hydrogen bond O7-H···O3 1.85 Å", "delta_e_kcal_per_mol": 1.03}
{"conformer": "3", "shape": "H13-N1-C2-O3 -64°; N1-C2-O3-H15 63°; N1-C2-C4-C5 -172°; C2-C4-C5-C6 -62°; C4-C5-C6-O7 -46°; hydrogen bond O7-H···O3 2.12 Å", "delta_e_kcal_per_mol": 1.67}
{"conformer": "4", "shape": "H13-N1-C2-O3 -71°; N1-C2-O3-H15 63°; N1-C2-C4-C5 57°; C2-C4-C5-C6 -103°; C4-C5-C6-O7 69°; hydrogen bond O7-H···N1 2.16 Å", "delta_e_kcal_per_mol": 2.88}
{"conformer": "5", "shape": "H13-N1-C2-O3 -61°; N1-C2-O3-H15 -169°; N1-C2-C4-C5 -179°; C2-C4-C5-C6 175°; C4-C5-C6-O7 63°", "delta_e_kcal_per_mol": 3.65}